# Computed enthalpies of isomers (isolated molecules, 298.15 K, ±0.2 kcal/mol)

## C6H7NO5

isomer: ΔH relative to the lowest isomer listed (kcal/mol)
C=C[C@H](O/C=C/C(=O)O)[N+](=O)[O-]: 0.0
C=C[C@H](O/C=C\C(=O)O)[N+](=O)[O-]: 2.7

## C9H15NOS

C1C[C@H]2[C@H]3SCC[C@@H]3OC[C@H]2N1: 1.5
C1C[C@H]2[C@H]3SCC[C@@H]3OC[C@@H]2N1: 12.6
C1C[C@H]2[C@H]3SCC[C@H]3OC[C@@H]2N1: 0.0
C1C[C@H]2[C@H]3SCC[C@H]3OC[C@H]2N1: 1.9

## C8H19NO2Si

CO[C@@H]1[C@@H](N)OC[C@H]1[Si](C)(C)C: 1.0
CO[C@H]1[C@@H](N)OC[C@H]1[Si](C)(C)C: 0.1
CO[C@H]1[C@H](N)OC[C@H]1[Si](C)(C)C: 0.0
CO[C@H]1[C@@H](N)OC[C@@H]1[Si](C)(C)C: 1.2